# Dissociation curves of C1=NC1 and COC, C···O, computed (gas phase, molecules kept rigid in the shapes that they have in contact, zero with the same shapes far apart, machine-learned potential, ±0.004 eV)

| distance (Å) | energy (eV) |
| --- | --- |
| 2.72 | -0.062 |
| 2.92 | -0.162 |
| 3.12 | -0.184 |
| 3.32 | -0.172 |
| 3.52 | -0.150 |
| 3.82 | -0.115 |
| 4.12 | -0.086 |
| 4.62 | -0.053 |
| 5.12 | -0.035 |
| 6.12 | -0.016 |
| 7.12 | -0.009 |
| 9.12 | -0.004 |